## Calculated enthalpies of homolysis (isolated molecules, 298.15 K, some bonds left out, ±2 kJ/mol)

### O=C(O)CCc1cccc(CO)c1

bond,radicals formed,enthalpy of homolysis (kJ/mol)
C-O,O=[C]CCc1cccc(CO)c1 + [OH] (hydroxyl radical),459
C-C,O=[C]O + [CH2]Cc1cccc(CO)c1,392
C-C,[CH2]C(=O)O + [CH2]c1cccc(CO)c1,311
C-C,[CH2]CC(=O)O + OCc1c[c]ccc1,431
C-C,O=C(O)CCc1c[c]ccc1 + [CH2]O,415
C-O,[CH2]c1cccc(CCC(=O)O)c1 + [OH] (hydroxyl radical),341
O-H,[O]C(=O)CCc1cccc(CO)c1 + [H] (hydrogen atom),459
C-H,O=C(O)[CH]Cc1cccc(CO)c1 + [H] (hydrogen atom),394
C-H,O=C(O)C[CH]c1cccc(CO)c1 + [H] (hydrogen atom),370
C-H,O=C(O)CCc1[c]ccc(CO)c1 + [H] (hydrogen atom),471
C-H,O=C(O)CCc1c[c]cc(CO)c1 + [H] (hydrogen atom),471
C-H,O=C(O)CCc1cc[c]c(CO)c1 + [H] (hydrogen atom),472
C-H,O=C(O)CCc1cccc([CH]O)c1 + [H] (hydrogen atom),350
O-H,[O]Cc1cccc(CCC(=O)O)c1 + [H] (hydrogen atom),439
C-H,O=C(O)CCc1[c]c(CO)ccc1 + [H] (hydrogen atom),473

### O=C(O)CCc1cccc(O)c1

bond,radicals formed,enthalpy of homolysis (kJ/mol)
C-O,O=[C]CCc1cccc(O)c1 + [OH] (hydroxyl radical),459
C-C,O=[C]O + [CH2]Cc1cccc(O)c1,393
C-C,[CH2]C(=O)O + [CH2]c1cccc(O)c1,312
C-C,[CH2]CC(=O)O + Oc1c[c]ccc1,433
C-O,O=C(O)CCc1c[c]ccc1 + [OH] (hydroxyl radical),468
O-H,[O]C(=O)CCc1cccc(O)c1 + [H] (hydrogen atom),460
C-H,O=C(O)[CH]Cc1cccc(O)c1 + [H] (hydrogen atom),396
C-H,O=C(O)C[CH]c1cccc(O)c1 + [H] (hydrogen atom),372
C-H,O=C(O)CCc1[c]ccc(O)c1 + [H] (hydrogen atom),475
C-H,O=C(O)CCc1c[c]cc(O)c1 + [H] (hydrogen atom),471
C-H,O=C(O)CCc1cc[c]c(O)c1 + [H] (hydrogen atom),477
O-H,[O]c1cccc(CCC(=O)O)c1 + [H] (hydrogen atom),367
C-H,O=C(O)CCc1[c]c(O)ccc1 + [H] (hydrogen atom),476

### O=C(O)Cc1cccc(C[N+](=O)[O-])c1

bond,radicals formed,enthalpy of homolysis (kJ/mol)
C-O,O=[C]Cc1cccc(C[N+](=O)[O-])c1 + [OH] (hydroxyl radical),456
C-C,O=[C]O + [CH2]c1cccc(C[N+](=O)[O-])c1,334
C-C,[CH2]C(=O)O + O=[N+]([O-])Cc1c[c]ccc1,413
C-C,O=C(O)Cc1c[c]ccc1 + [CH2][N+](=O)[O-],430
O-H,[O]C(=O)Cc1cccc(C[N+](=O)[O-])c1 + [H] (hydrogen atom),458
C-H,O=C(O)[CH]c1cccc(C[N+](=O)[O-])c1 + [H] (hydrogen atom),354
C-H,O=C(O)Cc1[c]ccc(C[N+](=O)[O-])c1 + [H] (hydrogen atom),473
C-H,O=C(O)Cc1c[c]cc(C[N+](=O)[O-])c1 + [H] (hydrogen atom),474
C-H,O=C(O)Cc1cc[c]c(C[N+](=O)[O-])c1 + [H] (hydrogen atom),476
C-H,O=C(O)Cc1cccc([CH][N+](=O)[O-])c1 + [H] (hydrogen atom),370
C-H,O=C(O)Cc1[c]c(C[N+](=O)[O-])ccc1 + [H] (hydrogen atom),476
C-N,[CH2]c1cccc(CC(=O)O)c1 + O=[N+][O-],203

### O=C(O)c1cccc(CCc2ccccc2)c1

bond,radicals formed,enthalpy of homolysis (kJ/mol)
C-O,O=[C]c1cccc(CCc2ccccc2)c1 + [OH] (hydroxyl radical),458
C-C,O=[C]O + [c]1cccc(CCc2ccccc2)c1,448
C-C,O=C(O)c1c[c]ccc1 + [CH2]Cc1ccccc1,439
C-C,[CH2]c1cccc(C(=O)O)c1 + [CH2]c1ccccc1 (benzyl radical),280
C-C,[CH2]Cc1cccc(C(=O)O)c1 + [c]1ccccc1 (phenyl radical),436
O-H,[O]C(=O)c1cccc(CCc2ccccc2)c1 + [H] (hydrogen atom),457
C-H,O=C(O)c1[c]ccc(CCc2ccccc2)c1 + [H] (hydrogen atom),477
C-H,O=C(O)c1c[c]cc(CCc2ccccc2)c1 + [H] (hydrogen atom),473
C-H,O=C(O)c1cc[c]c(CCc2ccccc2)c1 + [H] (hydrogen atom),471
C-H,O=C(O)c1cccc([CH]Cc2ccccc2)c1 + [H] (hydrogen atom),375
C-H,O=C(O)c1cccc(C[CH]c2ccccc2)c1 + [H] (hydrogen atom),375
C-H,O=C(O)c1cccc(CCc2[c]cccc2)c1 + [H] (hydrogen atom),470
C-H,O=C(O)c1cccc(CCc2c[c]ccc2)c1 + [H] (hydrogen atom),471
C-H,O=C(O)c1cccc(CCc2cc[c]cc2)c1 + [H] (hydrogen atom),472
C-H,O=C(O)c1[c]c(CCc2ccccc2)ccc1 + [H] (hydrogen atom),475

### O=C(OO)c1cccc(C[N+](=O)[O-])c1

bond,radicals formed,enthalpy of homolysis (kJ/mol)
C-O,O=[C]c1cccc(C[N+](=O)[O-])c1 + [O]O,344
O-O,[O]C(=O)c1cccc(C[N+](=O)[O-])c1 + [OH] (hydroxyl radical),191
C-C,O=C(OO)c1c[c]ccc1 + [CH2][N+](=O)[O-],427
O-H,[O]OC(=O)c1cccc(C[N+](=O)[O-])c1 + [H] (hydrogen atom),408
C-H,O=C(OO)c1[c]ccc(C[N+](=O)[O-])c1 + [H] (hydrogen atom),478
C-H,O=C(OO)c1c[c]cc(C[N+](=O)[O-])c1 + [H] (hydrogen atom),476
C-H,O=C(OO)c1cc[c]c(C[N+](=O)[O-])c1 + [H] (hydrogen atom),476
C-H,O=C(OO)c1cccc([CH][N+](=O)[O-])c1 + [H] (hydrogen atom),371
C-H,O=C(OO)c1[c]c(C[N+](=O)[O-])ccc1 + [H] (hydrogen atom),480
C-N,[CH2]c1cccc(C(=O)OO)c1 + O=[N+][O-],199

### O=CCc1cccc(C(=O)OO)c1

bond,radicals formed,enthalpy of homolysis (kJ/mol)
C-C,[CH]=O (formyl radical) + [CH2]c1cccc(C(=O)OO)c1,296
C-C,[CH2]C=O + O=C(OO)c1c[c]ccc1,400
C-O,O=[C]c1cccc(CC=O)c1 + [O]O,344
O-O,[O]C(=O)c1cccc(CC=O)c1 + [OH] (hydroxyl radical),190
C-H,O=[C]Cc1cccc(C(=O)OO)c1 + [H] (hydrogen atom),374
C-H,O=C[CH]c1cccc(C(=O)OO)c1 + [H] (hydrogen atom),347
C-H,O=CCc1[c]ccc(C(=O)OO)c1 + [H] (hydrogen atom),474
C-H,O=CCc1c[c]cc(C(=O)OO)c1 + [H] (hydrogen atom),475
C-H,O=CCc1cc[c]c(C(=O)OO)c1 + [H] (hydrogen atom),478
O-H,[O]OC(=O)c1cccc(CC=O)c1 + [H] (hydrogen atom),408
C-H,O=CCc1[c]c(C(=O)OO)ccc1 + [H] (hydrogen atom),477

### O=CCc1cccc(CCl)c1

bond,radicals formed,enthalpy of homolysis (kJ/mol)
C-C,[CH]=O (formyl radical) + [CH2]c1cccc(CCl)c1,296
C-C,[CH2]C=O + ClCc1c[c]ccc1,400
C-C,O=CCc1c[c]ccc1 + [CH2]Cl,421
C-Cl,[CH2]c1cccc(CC=O)c1 + [Cl] (chlorine atom),299
C-H,O=[C]Cc1cccc(CCl)c1 + [H] (hydrogen atom),373
C-H,O=C[CH]c1cccc(CCl)c1 + [H] (hydrogen atom),345
C-H,O=CCc1[c]ccc(CCl)c1 + [H] (hydrogen atom),473
C-H,O=CCc1c[c]cc(CCl)c1 + [H] (hydrogen atom),473
C-H,O=CCc1cc[c]c(CCl)c1 + [H] (hydrogen atom),475
C-H,O=CCc1cccc([CH]Cl)c1 + [H] (hydrogen atom),361
C-H,O=CCc1[c]c(CCl)ccc1 + [H] (hydrogen atom),473

### O=Cc1cccc(CCCl)c1

bond,radicals formed,enthalpy of homolysis (kJ/mol)
C-C,[CH]=O (formyl radical) + ClCCc1c[c]ccc1,414
C-C,O=Cc1c[c]ccc1 + [CH2]CCl,430
C-C,[CH2]c1cccc(C=O)c1 + [CH2]Cl,321
C-Cl,[CH2]Cc1cccc(C=O)c1 + [Cl] (chlorine atom),356
C-H,O=[C]c1cccc(CCCl)c1 + [H] (hydrogen atom),381
C-H,O=Cc1[c]ccc(CCCl)c1 + [H] (hydrogen atom),475
C-H,O=Cc1c[c]cc(CCCl)c1 + [H] (hydrogen atom),473
C-H,O=Cc1cc[c]c(CCCl)c1 + [H] (hydrogen atom),472
C-H,O=Cc1cccc([CH]CCl)c1 + [H] (hydrogen atom),370
C-H,O=Cc1cccc(C[CH]Cl)c1 + [H] (hydrogen atom),410
C-H,O=Cc1[c]c(CCCl)ccc1 + [H] (hydrogen atom),475